## Electron affinities of radicals, calculated (isolated molecules, 298.15 K, from a machine-learned potential, ±2 kJ/mol)

radical: anion, electron affinity (kJ/mol)
[CH2]C(=O)c1coc(Br)n1: [CH2-]C(=O)c1coc(Br)n1, 219